Computed positions (bohr) and forces (hartree/bohr, ±0.00018), distorted molecules. Atoms in the order of the SMILES, hydrogens last

CC(C)(C)c1cccc(/C=C\C(=O)O)c1

Energy above the relaxed shape: 0.0815 hartree

31
positions, forces
C -0.361 -0.132 -4.827 -0.0129 0.0034 -0.0236
C 1.663 1.002 -3.174 0.0227 -0.0472 0.0209
C 4.064 0.662 -4.601 0.0905 0.0270 -0.0380
C 1.204 3.714 -2.447 0.0020 0.0079 -0.0941
C 1.894 -0.642 -0.747 -0.0794 0.0138 0.0346
C 3.890 -1.922 0.178 0.0484 -0.0162 -0.0094
C 3.945 -3.302 2.495 -0.0971 0.0592 -0.0344
C 1.695 -3.178 3.897 0.0714 -0.0547 0.0421
C -0.375 -1.839 3.120 -0.0341 -0.0083 0.0626
C -2.488 -1.762 4.908 -0.0254 -0.0023 -0.0152
C -4.833 -0.715 5.086 0.0165 0.0040 0.0062
C -5.751 1.343 3.446 -0.0519 0.0015 0.0281
O -5.020 2.308 1.541 0.0106 0.0026 -0.0066
O -8.076 2.115 4.499 0.0167 0.0046 -0.0174
C -0.405 -0.710 0.947 0.0330 0.0746 -0.1288
H -2.127 0.096 -3.853 -0.0147 -0.0005 -0.0015
H -0.444 0.908 -6.699 -0.0006 -0.0117 0.0215
H -0.116 -2.185 -5.218 0.0034 0.0156 0.0042
H 4.704 -1.349 -5.099 -0.0200 0.0257 0.0097
H 4.128 1.773 -6.569 -0.0073 -0.0223 0.0427
H 5.913 1.484 -3.522 -0.0447 -0.0157 -0.0211
H 1.225 4.728 -4.502 -0.0044 -0.0132 0.0500
H -0.567 3.993 -1.601 -0.0224 0.0061 0.0134
H 2.724 4.447 -1.429 0.0215 0.0125 0.0202
H 5.641 -1.940 -0.956 -0.0087 -0.0007 0.0079
H 5.548 -4.247 2.808 0.0539 -0.0385 0.0267
H 1.716 -4.257 5.771 -0.0065 0.0187 -0.0277
H -2.173 -3.213 6.187 0.0019 -0.0217 0.0346
H -6.107 -1.213 6.730 0.0194 0.0067 -0.0257
H -8.701 3.447 3.381 0.0048 -0.0089 0.0072
H -1.961 0.572 0.327 0.0134 -0.0220 0.0106

CC(C)/C=C(/O)CCN

Energy above the relaxed shape: 0.0863 hartree

24
positions, forces
C -1.251 -5.161 2.194 -0.0004 -0.0006 0.0013
C 0.535 -3.066 1.315 -0.0026 0.0034 -0.0042
C 3.176 -4.142 0.861 0.0012 -0.0006 0.0005
C -0.464 -1.845 -1.038 -0.0227 0.1069 -0.0038
C -1.232 1.059 -1.453 0.0728 -0.2932 0.0434
O -2.084 1.291 -3.668 -0.0324 0.0628 -0.0611
C -0.905 2.654 0.538 -0.0060 0.0889 0.0408
C 0.522 4.964 -0.438 0.0043 0.0169 0.0115
N -0.960 6.235 -2.418 -0.0009 -0.0028 0.0003
H -1.443 -6.597 0.727 0.0001 0.0002 -0.0001
H -3.127 -4.415 2.596 0.0004 0.0001 -0.0002
H -0.533 -6.081 3.894 0.0001 -0.0006 0.0004
H 0.665 -1.671 2.828 0.0002 0.0008 0.0012
H 3.892 -5.082 2.550 0.0005 -0.0005 0.0003
H 4.499 -2.659 0.322 -0.0004 -0.0001 0.0000
H 3.127 -5.530 -0.666 -0.0001 0.0004 0.0003
H -0.735 -3.085 -2.651 -0.0019 0.0044 -0.0023
H -1.992 3.126 -3.764 -0.0107 0.0136 -0.0285
H 0.028 1.960 2.232 -0.0007 -0.0101 -0.0083
H -2.809 3.248 1.096 -0.0016 0.0106 0.0089
H 0.967 6.218 1.142 0.0014 0.0020 -0.0006
H 2.302 4.361 -1.277 -0.0004 -0.0016 0.0002
H -2.421 7.190 -1.638 0.0000 -0.0001 0.0001
H 0.107 7.513 -3.354 -0.0001 -0.0006 -0.0002

CC/C=C/C=C/CO

Energy above the relaxed shape: 0.0746 hartree

20
positions, forces
C 6.775 0.922 0.548 -0.0101 -0.0441 0.0190
C 4.783 -0.240 -1.410 0.0464 -0.0468 0.1144
C 2.386 -0.809 -0.216 0.0458 -0.0641 0.0816
C 0.302 0.312 -0.724 -0.0674 0.0241 -0.0389
C -2.162 -0.257 0.305 0.0727 -0.0548 0.0721
C -4.323 0.743 -0.053 -0.0510 0.0584 -0.0770
C -6.731 0.148 1.159 0.0019 -0.0738 -0.0168
O -8.672 -0.919 -0.542 0.0598 -0.0553 -0.0291
H 7.186 -0.549 2.142 -0.0101 0.0277 -0.0261
H 8.560 1.133 -0.452 -0.0010 0.0090 0.0021
H 6.037 2.645 1.408 0.0062 -0.0005 -0.0028
H 4.734 1.047 -2.690 -0.0133 0.0748 -0.0944
H 5.726 -1.913 -1.934 0.0064 -0.0212 -0.0193
H 2.513 -2.247 1.635 -0.0058 0.0363 -0.0529
H 0.293 1.536 -2.348 0.0005 0.0098 -0.0047
H -1.983 -1.599 1.935 -0.0041 0.0064 -0.0126
H -4.340 2.023 -1.793 -0.0097 -0.0096 0.0269
H -6.398 -1.181 2.730 -0.0004 0.0024 -0.0045
H -7.657 1.643 1.862 -0.0280 0.0604 0.0261
H -7.727 -2.472 -1.492 -0.0385 0.0608 0.0367

CC(=O)Cc1ncccc1C(F)(F)F

Energy above the relaxed shape: 0.1500 hartree

22
positions, forces
C 0.996 3.898 -4.903 -0.0024 0.0287 -0.0595
C -0.433 2.535 -2.944 0.0627 -0.0576 0.0165
O -2.029 3.213 -1.552 -0.0511 0.0469 0.0188
C 0.514 -0.144 -2.406 0.0197 -0.0229 -0.0214
C -0.686 -1.301 0.100 0.1841 0.1259 -0.1151
N -2.452 -2.566 -0.321 -0.2039 -0.1308 -0.0742
C -3.874 -3.715 1.365 0.0770 0.0513 0.0629
C -3.092 -3.337 3.836 0.0397 0.0300 -0.0412
C -0.942 -1.869 4.288 0.0691 -0.0103 0.0375
C 0.564 -0.987 2.229 -0.0207 0.0289 0.1239
C 2.714 0.710 2.833 0.1273 0.0029 -0.0442
F 5.102 -0.646 1.792 -0.0539 0.0157 0.0218
F 3.164 2.997 1.455 -0.0372 -0.0451 0.0417
F 3.449 1.040 5.271 -0.0341 0.0014 -0.0376
H 3.046 4.393 -4.619 -0.0230 -0.0114 0.0116
H -0.016 5.728 -5.390 0.0125 -0.0226 0.0037
H 1.022 2.624 -6.678 -0.0023 0.0214 0.0256
H 0.129 -1.308 -4.205 -0.0045 0.0090 0.0323
H 2.623 -0.256 -2.346 -0.0129 0.0087 0.0037
H -5.540 -4.535 1.092 -0.0624 -0.0387 -0.0298
H -4.062 -3.994 5.293 -0.0420 -0.0304 0.0636
H 0.165 -1.755 6.257 -0.0417 -0.0008 -0.0405

Cc1ccc(/C=N/OC(=O)CCl)cc1

Energy above the relaxed shape: 0.0207 hartree

24
positions, forces
C 5.003 2.124 -6.356 0.0000 -0.0004 0.0004
C 3.166 1.873 -4.209 0.0048 -0.0145 0.0015
C 2.922 -0.411 -2.902 0.0051 0.0114 -0.0104
C 1.193 -0.687 -0.959 0.0112 -0.0487 0.0106
C -0.376 1.114 -0.137 0.0114 0.1286 -0.0707
C -2.198 1.162 1.774 -0.0180 -0.0207 0.0287
N -2.469 -0.881 3.033 -0.0091 -0.0029 0.0109
O -4.374 -0.515 4.875 0.0002 -0.0013 0.0006
C -4.806 -2.600 6.340 -0.0012 0.0006 0.0006
O -6.373 -2.460 7.950 0.0004 -0.0002 -0.0003
C -3.212 -4.896 5.727 0.0001 -0.0002 -0.0002
Cl -3.967 -7.445 7.735 0.0000 -0.0001 0.0000
C -0.114 3.629 -1.552 0.0018 -0.0481 0.0198
C 1.628 3.886 -3.499 -0.0136 0.0029 0.0127
H 4.119 1.569 -8.133 0.0000 0.0002 -0.0001
H 5.652 4.064 -6.556 0.0000 0.0004 0.0000
H 6.643 0.916 -6.070 -0.0002 0.0000 -0.0001
H 4.114 -1.991 -3.419 -0.0008 0.0002 0.0006
H 1.028 -2.461 0.037 0.0056 -0.0066 -0.0030
H -3.351 2.803 2.219 0.0030 0.0007 -0.0035
H -3.525 -5.465 3.781 0.0001 0.0001 0.0002
H -1.224 -4.445 5.943 0.0001 0.0000 -0.0001
H -1.294 5.214 -1.021 -0.0006 -0.0016 0.0013
H 1.795 5.677 -4.475 -0.0004 0.0001 0.0003

CS(=O)(=O)CC(=O)/C=C(\O)c1ccc(N)cc1

Energy above the relaxed shape: 0.3258 hartree

30
positions, forces
C -0.702 -0.813 7.783 -0.0290 0.1229 0.2233
S -1.763 2.613 6.836 0.0959 -0.1462 0.1059
O -1.921 3.728 9.270 -0.0392 0.0397 0.0084
O -3.595 1.847 5.087 -0.0377 0.0387 -0.0444
C 1.307 3.527 5.978 -0.0739 -0.0354 -0.1462
C 2.208 1.646 3.849 0.0786 -0.0086 -0.0349
O 4.523 0.521 4.259 -0.0834 0.0191 -0.0283
C 1.105 1.526 1.292 -0.0012 -0.0101 0.0552
C 1.976 -0.176 -0.554 -0.0146 0.0450 0.0101
O 4.074 -1.237 -0.347 0.0567 -0.0269 0.0648
C 0.700 -0.482 -2.941 0.0195 -0.0019 0.0323
C -1.726 0.049 -3.204 -0.0850 0.0052 -0.0704
C -2.962 -0.492 -5.672 0.0243 -0.0326 0.0222
C -1.697 -1.944 -7.671 -0.0216 0.0500 0.0906
N -3.163 -2.534 -9.819 0.2260 -0.1621 0.0225
C 0.961 -2.560 -6.832 -0.1655 -0.0116 -0.1658
C 1.885 -1.758 -4.858 0.1518 -0.0113 0.1450
H -2.458 -1.485 9.186 0.0439 0.0183 -0.0402
H 1.269 -0.690 9.693 -0.0579 -0.0045 -0.0703
H -0.541 -1.957 6.450 0.0257 -0.1011 -0.1196
H 0.722 5.190 5.024 0.0098 0.0289 -0.0207
H 2.685 3.968 7.122 0.0601 0.0097 0.0807
H -0.699 2.375 0.962 -0.0043 0.0062 0.0027
H 4.689 -0.884 1.823 -0.0109 0.0111 -0.0273
H -3.050 0.787 -1.809 0.0119 0.0001 0.0012
H -5.015 -0.411 -5.497 0.0035 0.0066 -0.0147
H -1.737 -3.026 -11.258 -0.0573 0.0177 0.0264
H -4.296 -1.385 -10.105 -0.1319 0.1363 -0.0470
H 1.872 -3.223 -8.331 0.0530 -0.0441 -0.0497
H 3.910 -2.770 -4.362 -0.0473 0.0407 -0.0119